Computed bond lengths and angles (isolated molecules, atoms numbered as in the SMILES, hydrogens last)

N[C@H]1CC[C@H](Br)CN1

bond: length (Å)
N1-C2: 1.444
C2-C3: 1.519
C3-C4: 1.528
C4-C5: 1.515
C5-Br6: 1.951
C5-C7: 1.516
C7-N8: 1.460
N8-C2: 1.467
N1-H9: 1.012
N1-H10: 1.013
C2-H11: 1.100
C3-H12: 1.093
C3-H13: 1.089
C4-H14: 1.093
C4-H15: 1.089
C5-H16: 1.087
C7-H17: 1.088
C7-H18: 1.100
N8-H19: 1.012

angle: value (degrees)
N1-C2-C3: 109.9
N1-C2-N8: 112.3
C3-C2-N8: 108.0
C2-C3-C4: 111.6
C3-C4-C5: 109.6
C4-C5-Br6: 110.3
C4-C5-C7: 110.6
Br6-C5-C7: 109.3
C5-C7-N8: 107.6
C7-N8-C2: 112.5

N[C@H]1CC[C@@H](Br)CN1

bond: length (Å)
N1-C2: 1.443
C2-C3: 1.523
C3-C4: 1.525
C4-C5: 1.519
C5-Br6: 1.967
C5-C7: 1.523
C7-N8: 1.453
N8-C2: 1.469
N1-H9: 1.012
N1-H10: 1.013
C2-H11: 1.095
C3-H12: 1.094
C3-H13: 1.090
C4-H14: 1.095
C4-H15: 1.089
C5-H16: 1.087
C7-H17: 1.095
C7-H18: 1.088
N8-H19: 1.016

angle: value (degrees)
N1-C2-C3: 109.8
N1-C2-N8: 112.2
C3-C2-N8: 112.6
C2-C3-C4: 110.9
C3-C4-C5: 112.0
C4-C5-Br6: 110.0
C4-C5-C7: 111.1
Br6-C5-C7: 109.1
C5-C7-N8: 114.1
C7-N8-C2: 112.1

N[C@H]1CC[C@H](C(=O)C2CCC2)[C@H]1C(=O)N[C@H]1CCCN1

bond: length (Å)
N1-C2: 1.465
C2-C3: 1.521
C3-C4: 1.533
C4-C5: 1.543
C5-C6: 1.517
C6=O7: 1.214
C6-C8: 1.502
C8-C9: 1.538
C9-C10: 1.544
C10-C11: 1.544
C5-C12: 1.555
C12-C13: 1.531
C13=O14: 1.226
C13-N15: 1.346
N15-C16: 1.439
C16-C17: 1.529
C17-C18: 1.543
C18-C19: 1.533
C19-N20: 1.460
C12-C2: 1.537
N20-C16: 1.459
C11-C8: 1.559
N1-H21: 1.013
N1-H22: 1.012
C2-H23: 1.097
C3-H24: 1.090
C3-H25: 1.092
C4-H26: 1.088
C4-H27: 1.089
C5-H28: 1.089
C8-H29: 1.091
C9-H30: 1.089
C9-H31: 1.087
C10-H32: 1.087
C10-H33: 1.089
C11-H34: 1.090
C11-H35: 1.087
C12-H36: 1.094
N15-H37: 1.016
C16-H38: 1.096
C17-H39: 1.088
C17-H40: 1.090
C18-H41: 1.088
C18-H42: 1.088
C19-H43: 1.088
C19-H44: 1.098
N20-H45: 1.013

angle: value (degrees)
N1-C2-C3: 113.4
N1-C2-C12: 115.4
C3-C2-C12: 103.0
C2-C3-C4: 102.7
C3-C4-C5: 106.1
C4-C5-C6: 113.9
C4-C5-C12: 105.9
C6-C5-C12: 107.9
C5-C6-O7: 122.7
C5-C6-C8: 115.0
O7-C6-C8: 122.4
C6-C8-C9: 119.4
C6-C8-C11: 114.6
C9-C8-C11: 88.3

N[C@H]1CC[C@H](C(=O)C2CCC2)[C@@H]1C(=O)N[C@@H]1CCCN1

bond: length (Å)
N1-C2: 1.463
C2-C3: 1.548
C3-C4: 1.539
C4-C5: 1.540
C5-C6: 1.521
C6=O7: 1.216
C6-C8: 1.497
C8-C9: 1.557
C9-C10: 1.545
C10-C11: 1.545
C5-C12: 1.529
C12-C13: 1.517
C13=O14: 1.229
C13-N15: 1.343
N15-C16: 1.455
C16-C17: 1.532
C17-C18: 1.525
C18-C19: 1.521
C19-N20: 1.468
C12-C2: 1.539
N20-C16: 1.460
C11-C8: 1.536
N1-H21: 1.014
N1-H22: 1.012
C2-H23: 1.088
C3-H24: 1.088
C3-H25: 1.091
C4-H26: 1.089
C4-H27: 1.091
C5-H28: 1.089
C8-H29: 1.090
C9-H30: 1.090
C9-H31: 1.088
C10-H32: 1.089
C10-H33: 1.087
C11-H34: 1.087
C11-H35: 1.089
C12-H36: 1.097
N15-H37: 1.012
C16-H38: 1.090
C17-H39: 1.087
C17-H40: 1.092
C18-H41: 1.091
C18-H42: 1.088
C19-H43: 1.089
C19-H44: 1.096
N20-H45: 1.007

angle: value (degrees)
N1-C2-C3: 117.5
N1-C2-C12: 110.1
C3-C2-C12: 104.8
C2-C3-C4: 106.6
C3-C4-C5: 105.6
C4-C5-C6: 110.9
C4-C5-C12: 102.0
C6-C5-C12: 111.7
C5-C6-O7: 121.0
C5-C6-C8: 116.4
O7-C6-C8: 122.6
C6-C8-C9: 116.2
C6-C8-C11: 119.3
C9-C8-C11: 88.6